# Computed electron affinities of radicals (gas phase, 298.15 K, ±0.02 eV)

radical: anion | electron affinity (eV)
[CH2]C(=O)Oc1cc(C=C)nc(C(F)(F)F)c1: C=Cc1cc(OC([CH2-])=O)cc(C(F)(F)F)n1 | 2.774
[C]#CCC=NCOC(C)=O: [C-]#CCC=NCOC(C)=O | 3.218
C#CCC=NCOC([CH2])=O: C#CCC=NCOC([CH2-])=O | 2.079
C[N]C(=O)Cc1ccc(N)cc1: C[N-]C(=O)Cc1ccc(N)cc1 | 2.686
CNC(=O)[CH]c1ccc(N)cc1: CNC(=O)[CH-]c1ccc(N)cc1 | 1.484
CNC(=O)Cc1ccc([NH])cc1: CNC(=O)Cc1ccc([NH-])cc1 | 1.982
[CH2]C(=O)OC1CCCC1C=[N+]=[N-]: [CH2-]C(=O)OC1CCCC1C=[N+]=[N-] | 2.047
[CH2]C(=O)NCNC(=O)C(N)C(C)(C)C: [CH2-]C(=O)NCNC(=O)C(N)C(C)(C)C | 2.114
CC(=O)[N]CNC(=O)C(N)C(C)(C)C: CC(=O)[N-]CNC(=O)C(N)C(C)(C)C | 3.268
CC(=O)NC[N]C(=O)C(N)C(C)(C)C: CC(=O)NC[N-]C(=O)C(N)C(C)(C)C | 3.440
CC(=O)NCNC(=O)[C](N)C(C)(C)C: CC(=O)NCNC(=O)[C-](N)C(C)(C)C | 1.327
CC(C)(C)C=CC(=O)[CH]C1CCC1: CC(C)(C)C=CC(=O)[CH-]C1CCC1 | 1.942